Heats of reaction (calculated, isolated molecules, 298.15 K, from a machine-learned potential, ±0.7 kcal/mol)

reaction: type | reaction enthalpy (kcal/mol) | Gibbs energy of reaction (kcal/mol)
hydrogen cyanide, C#N + CSN1CC(C)CC1=O ⇌ CSN1CC(C#N)CC1=O + methane, C: reverse of the exchange of groups with methane | -6.5 | -6.1
CSN1CC(C#N)C(Cl)C1=O + hydrogen chloride, Cl ⇌ CSN1CC(C#N)CC1=O + chlorine, ClCl: reverse of the chlorination of a saturated carbon | 25.0 | 24.3
CSN1CC(C(N)=O)CC1=O ⇌ CSN1CC(C#N)CC1=O + water, O: reverse of the addition of water to the C≡N bond | 19.2 | 8.2
CSN1C(=O)CC(C#N)C1Cl + hydrogen chloride, Cl ⇌ CSN1CC(C#N)CC1=O + chlorine, ClCl: reverse of the chlorination of a saturated carbon | 31.1 | 30.2